Isomers of C11H19N (computed, gas phase, 298.15 K, ±0.01 eV)

isomer: enthalpy above the lowest of these (eV)
C=CC[C@H](C=C)C[C@@H](C=C)CN: 0.000
C=CC[C@H](C=C)C[C@H](C=C)CN: 0.088